# Geometry, calculated (isolated molecules, Å, at the energy minimum)

## COCC=C=CCO, C6H10O2

Rotational constants (GHz): 4.438, 0.807, 0.725

18
COCC=C=CCO
O -2.625 2.591 -0.397
C 1.363 0.270 -0.433
H 0.413 -0.744 1.865
H 1.178 -2.133 2.668
C 0.213 0.704 -0.880
H 2.650 -1.348 -0.973
H 2.097 0.974 -0.057
H 0.126 -2.389 1.257
H -2.982 0.660 -0.797
H -1.084 1.353 -2.364
H -1.905 0.900 0.584
C 0.869 -1.725 1.710
O 2.025 -1.642 0.905
H 0.934 -1.784 -0.847
H -1.903 3.150 -0.103
C -0.956 1.097 -1.318
C -2.151 1.253 -0.420
C 1.738 -1.188 -0.401

## COCC=C=CCOC, C7H12O2

Rotational constants (GHz): 3.293, 0.631, 0.598

21
COCC=C=CCOC
H -0.219 -2.385 2.047
H -2.379 0.971 0.952
H -1.716 -2.731 2.943
C -1.244 -2.052 2.240
H 2.083 -0.197 -0.881
C -1.393 0.546 0.803
H -0.500 1.074 2.671
O 1.630 0.731 -2.686
C 2.461 0.574 -1.557
O -1.252 -0.772 2.837
H -0.139 1.441 -3.293
C -0.604 0.195 2.037
C 0.340 1.197 -2.346
H 3.441 0.282 -1.923
C -0.469 0.159 -1.614
H -1.798 -2.062 1.299
C -0.948 0.341 -0.410
H -0.642 -0.780 -2.127
H 2.547 1.513 -1.002
H 0.394 -0.151 1.749
H 0.407 2.106 -1.741

## COCC=C=CCP(C)C, C8H15OP

Rotational constants (GHz): 1.895, 0.537, 0.477

25
COCC=C=CCP(C)C
H -1.462 1.874 -2.177
H -0.877 2.030 -0.530
H -1.088 -2.601 2.403
C -1.585 -0.418 0.128
H -1.694 -0.604 -1.919
H 0.683 0.588 4.059
H 1.359 -0.065 2.549
O -0.331 -0.986 3.311
H 1.861 -0.065 -3.673
H -0.119 0.921 2.508
P 0.898 1.429 -2.034
H 0.528 -0.879 -2.837
C 1.747 0.557 -0.662
C -1.748 -0.865 1.347
H 1.749 1.190 0.226
H 0.200 0.337 -4.093
C -1.419 0.037 -1.089
C 0.859 0.067 -3.267
H -2.684 -0.684 1.866
H 2.782 0.376 -0.948
H 1.269 -0.393 -0.420
C -0.852 1.388 -1.412
H 0.183 -1.784 1.472
C 0.436 0.177 3.085
C -0.696 -1.629 2.106

## COCC=C=CC[N+](=O)[O-], C6H9NO3

Rotational constants (GHz): 2.310, 0.679, 0.570

19
COCC=C=CC[N+](=O)[O-]
C 1.825 -0.014 0.634
C -2.326 -0.251 -0.686
H -1.502 -0.966 -0.746
H -2.022 0.670 -1.192
C 0.652 -0.168 1.195
H -3.198 -0.667 -1.181
H -0.757 -1.136 2.368
C 2.138 -0.634 -0.694
N 2.140 0.444 -1.740
O 1.129 0.580 -2.409
O 3.145 1.133 -1.820
H -1.284 1.503 0.832
H 1.379 -1.347 -0.994
H 3.132 -1.068 -0.718
C -1.672 0.641 1.383
O -2.699 0.007 0.653
H 2.592 0.589 1.103
C -0.542 -0.305 1.706
H -2.133 0.990 2.305

## COCC=C=CC[SiH3], C6H12OSi

Rotational constants (GHz): 2.600, 0.788, 0.659

20
COCC=C=CC[SiH3]
H 3.215 -0.585 0.780
C -1.947 1.672 0.079
C 0.662 -0.335 -1.264
H 1.922 -0.692 3.481
H -2.266 -0.168 -2.570
H -2.187 0.875 0.790
C 2.141 -0.394 0.735
H 1.999 0.686 0.776
C 1.567 -0.947 -0.543
C -0.270 0.280 -1.947
H -0.876 1.876 0.135
O -2.344 1.314 -1.227
H 1.423 -2.639 2.160
H -1.879 -0.677 -0.914
Si 1.304 -1.168 2.226
H 0.002 0.956 -2.750
H -0.127 -0.804 2.222
H -2.499 2.569 0.344
H 1.900 -1.931 -0.855
C -1.739 0.112 -1.660

## COCC=C=CCc1ccc(C(F)(F)F)cc1, C13H13F3O

Rotational constants (GHz): 0.687, 0.307, 0.243

30
COCC=C=CCc1ccc(C(F)(F)F)cc1
H 1.910 -2.395 -0.245
C 0.722 3.021 -0.820
C 0.964 -1.976 0.068
H 0.800 0.586 -2.986
F 0.820 -4.049 -1.791
H -1.459 2.919 -0.448
H -0.341 2.459 3.272
C 0.896 -1.157 1.187
H -2.311 -1.954 -0.802
C -1.471 -0.914 0.878
H 1.781 0.726 -1.508
C -0.319 -0.618 1.606
H 1.797 -0.937 1.745
H 0.464 0.091 3.459
C -1.414 -1.728 -0.245
C -0.383 0.290 2.801
H -2.420 -0.502 1.193
C -0.384 1.760 2.443
H 1.624 2.733 -0.269
C -0.108 -3.090 -1.891
F -1.268 -3.685 -2.182
C -0.497 2.717 0.011
F 0.224 -2.345 -2.959
C 0.826 0.985 -1.977
H 0.768 4.089 -1.031
C -0.193 -2.259 -0.647
C -0.448 2.234 1.225
H 0.021 0.539 -1.390
O 0.681 2.387 -2.080
H -1.283 0.073 3.382